**Effects of one substituent, calculated (gas phase, 298.15 K, machine-learned potential, ±0.5 kcal/mol)**

Bond dissociation enthalpy:

substituent: molecule, product, bond dissociation enthalpy (kcal/mol)
formyl: C#CCC(O)(C#N)CC=O, C#CC[C](O)C#N + [CH2]C=O, 72.8
hydroxy: C#CCC(O)(C#N)CO, C#CC[C](O)C#N + [CH2]O, 78.1
acetoxy: C#CCC(O)(C#N)COC(C)=O, C#CC[C](O)C#N + [CH2]OC(C)=O, 79.2
cyclobutyl: C#CCC(O)(C#N)CC1CCC1, C#CC[C](O)C#N + [CH2]C1CCC1, 79.4
cyanomethyl: C#CCC(O)(C#N)CCC#N, C#CC[C](O)C#N + [CH2]CC#N, 80.5
H: C#CCC(C)(O)C#N, C#CC[C](O)C#N + [CH3], 80.6
fluoromethyl: C#CCC(O)(C#N)CCF, C#CC[C](O)C#N + [CH2]CF, 80.8

Condensation of the acid with methylamine with CN:

substituent: molecule, product, reaction enthalpy (kcal/mol)
chloro: O=C(O)NCl, CNC(=O)NCl + O, -8.9
methylthio: CSNC(=O)O, CNC(=O)NSC + O, -7.8
dimethylamino: CN(C)NC(=O)O, CNC(=O)NN(C)C + O, -7.6
oxiranyl: O=C(O)NC1CO1, CNC(=O)NC1CO1 + O, -4.6
fluoromethyl: O=C(O)NCF, CNC(=O)NCF + O, -4.4
2-hydroxyethyl: O=C(O)NCCO, CNC(=O)NCCO + O, -4.1
4-nitrophenyl: O=C(O)Nc1ccc([N+](=O)[O-])cc1, CNC(=O)Nc1ccc([N+](=O)[O-])cc1 + O, -4.0
propargyl: C#CCNC(=O)O, C#CCNC(=O)NC + O, -3.9
4-pyridyl: O=C(O)Nc1ccncc1, CNC(=O)Nc1ccncc1 + O, -3.8
4-methylphenyl: Cc1ccc(NC(=O)O)cc1, CNC(=O)Nc1ccc(C)cc1 + O, -3.3
tert-butyl: CC(C)(C)NC(=O)O, CNC(=O)NC(C)(C)C + O, -2.8
cyclobutyl: O=C(O)NC1CCC1, CNC(=O)NC1CCC1 + O, -2.4

Deprotonation enthalpy:

substituent: molecule, product, deprotonation enthalpy (kcal/mol)
4-chlorophenyl: O=C(Nc1ccc(Cl)cc1)NC1CCC1, O=C([N-]c1ccc(Cl)cc1)NC1CCC1, 341.2
formyl: O=CNC(=O)NC1CCC1, O=C[N-]C(=O)NC1CCC1, 344.8
propynyl: CC#CNC(=O)NC1CCC1, CC#C[N-]C(=O)NC1CCC1, 347.7
benzyl: O=C(NCc1ccccc1)NC1CCC1, O=C([N-]Cc1ccccc1)NC1CCC1, 355.2
dimethylamino: CN(C)NC(=O)NC1CCC1, CN(C)[N-]C(=O)NC1CCC1, 360.4
H: NC(=O)NC1CCC1, [NH-]C(=O)NC1CCC1, 361.1